Electron affinities of radicals, computed (isolated molecules, 298.15 K, ±0.02 eV)

| radical | anion | electron affinity (eV) |
| --- | --- | --- |
| CN(C)C1(C)CC1[NH] | CN(C)C1(C)CC1[NH-] | 0.764 |
| CN(C)C1([NH])CC1 | CN(C)C1([NH-])CC1 | 0.976 |